Isomers of C8H8BrNO (calculated, gas phase, 298.15 K, from a machine-learned potential, ±0.9 kJ/mol):

| isomer | ΔH relative to the lowest isomer listed (kJ/mol) |
| --- | --- |
| Nc1ccc([C@H]2O[C@@H]2Br)cc1 | 0.0 |
| Nc1ccc([C@H]2O[C@H]2Br)cc1 | 4.5 |